Relaxed molecules: calculated positions (Å); atoms in the order of the SMILES, hydrogens last

atom x y z
N1 1.733 1.413 1.342
C2 0.951 1.235 0.503
N3 0.038 0.933 -0.425
C4 -0.570 -0.315 -0.517
N5 -0.175 -1.193 0.413
S6 -1.676 -0.609 -1.698
H7 -0.238 1.612 -1.114
H8 -0.579 -2.109 0.386
H9 0.516 -0.968 1.110

Bonds of each atom but hydrogen, with their lengths:
N1: C2 1.161
C2: N1 1.161, N3 1.336
N3: C2 1.336, C4 1.391, H7 1.006
C4: N3 1.391, N5 1.339, S6 1.645
N5: C4 1.339, H8 1.001, H9 1.007
S6: C4 1.645

Double bond: C4=S6
Triple bond: N1#C2

SMILES: N#CNC(N)=S


atom x y z
C1 -3.666 -1.240 1.935
C2 -2.769 -2.265 1.663
C3 -1.511 -1.971 1.145
C4 -1.120 -0.656 0.891
C5 0.235 -0.392 0.281
C6 1.016 0.797 0.908
C7 1.397 1.719 -0.264
C8 2.701 1.282 -0.935
C9 2.672 -0.202 -1.307
C10 1.357 -0.598 -1.983
C11 0.148 -0.036 -1.230
C12 0.238 1.491 -1.234
C13 -2.033 0.365 1.173
C14 -3.292 0.077 1.686
H15 -4.642 -1.462 2.341
H16 -3.043 -3.292 1.856
H17 -0.817 -2.776 0.936
H18 0.809 -1.313 0.391
H19 0.380 1.332 1.613
H20 1.890 0.455 1.463
H21 1.479 2.759 0.055
H22 2.849 1.886 -1.835
H23 3.549 1.479 -0.276
H24 2.800 -0.796 -0.400
H25 3.517 -0.447 -1.952
H26 1.338 -0.216 -3.008
H27 1.289 -1.687 -2.048
H28 -0.776 -0.409 -1.671
H29 -0.683 1.939 -0.858
H30 0.430 1.896 -2.230
H31 -1.761 1.397 0.999
H32 -3.982 0.883 1.897

Bonds of each atom but hydrogen, with their lengths:
C1: C2 1.389, C14 1.392, H15 1.080
C2: C1 1.389, C3 1.392, H16 1.080
C3: C2 1.392, C4 1.395, H17 1.083
C4: C3 1.395, C5 1.509, C13 1.398
C5: C4 1.509, C6 1.555, C11 1.555, H18 1.091
C6: C5 1.555, C7 1.539, H19 1.090, H20 1.090
C7: C6 1.539, C8 1.530, C12 1.528, H21 1.091
C8: C7 1.530, C9 1.530, H22 1.094, H23 1.092
C9: C8 1.530, C10 1.531, H24 1.092, H25 1.091
C10: C9 1.531, C11 1.531, H26 1.094, H27 1.093
C11: C5 1.555, C10 1.531, C12 1.530, H28 1.090
C12: C7 1.528, C11 1.530, H29 1.091, H30 1.092
C13: C4 1.398, C14 1.390, H31 1.081
C14: C1 1.392, C13 1.390, H32 1.082

Aromatic bonds: C1:C2, C1:C14, C2:C3, C3:C4, C4:C13, C13:C14

SMILES: c1ccc([C@@H]2C[C@H]3CCC[C@@H]2C3)cc1


atom x y z
C1 3.568 1.265 0.058
C2 3.057 0.032 0.799
C3 1.593 0.122 1.095
C4 0.667 -0.716 0.625
C5 -0.798 -0.600 0.908
C6 -1.677 -0.271 -0.315
C7 -1.274 1.078 -0.904
C8 -1.544 -1.357 -1.379
C9 -3.129 -0.204 0.151
H10 4.643 1.208 -0.109
H11 3.365 2.171 0.627
H12 3.077 1.363 -0.910
H13 3.251 -0.866 0.211
H14 3.613 -0.076 1.734
H15 1.277 0.951 1.723
H16 0.990 -1.541 -0.002
H17 -0.954 0.175 1.664
H18 -1.160 -1.540 1.336
H19 -1.352 1.866 -0.153
H20 -0.245 1.060 -1.264
H21 -1.925 1.340 -1.740
H22 -1.803 -2.336 -0.971
H23 -0.529 -1.411 -1.772
H24 -2.214 -1.154 -2.216
H25 -3.792 0.028 -0.684
H26 -3.446 -1.155 0.580
H27 -3.258 0.570 0.909

Bonds of each atom but hydrogen, with their lengths:
C1: C2 1.527, H10 1.089, H11 1.089, H12 1.090
C2: C1 1.527, C3 1.496, H13 1.091, H14 1.093
C3: C2 1.496, C4 1.334, H15 1.087
C4: C3 1.334, C5 1.497, H16 1.085
C5: C4 1.497, C6 1.542, H17 1.094, H18 1.094
C6: C5 1.542, C7 1.526, C8 1.526, C9 1.526
C7: C6 1.526, H19 1.091, H20 1.090, H21 1.091
C8: C6 1.526, H22 1.092, H23 1.090, H24 1.091
C9: C6 1.526, H25 1.091, H26 1.090, H27 1.091

Double bond: C3=C4

SMILES: CC/C=C/CC(C)(C)C


atom x y z
N1 -1.655 2.680 1.513
C2 -0.667 1.762 1.480
O3 0.489 1.991 1.775
C4 -1.112 0.383 0.972
C5 -2.337 -0.110 1.727
O6 -3.417 0.427 1.786
N7 -1.990 -1.273 2.371
C8 -0.690 -1.704 2.131
O9 -0.185 -2.679 2.608
C10 -0.063 -0.717 1.142
O11 0.139 -1.471 -0.032
C12 0.868 -0.893 -1.042
C13 1.500 0.340 -0.944
C14 2.219 0.815 -2.042
C15 2.303 0.080 -3.214
C16 1.661 -1.156 -3.294
C17 0.943 -1.643 -2.214
H18 -2.614 2.379 1.459
H19 -1.437 3.578 1.905
H20 -1.384 0.492 -0.079
H21 -2.629 -1.778 2.963
H22 0.871 -0.328 1.549
H23 1.453 0.932 -0.042
H24 2.712 1.773 -1.965
H25 2.861 0.459 -4.058
H26 1.721 -1.741 -4.200
H27 0.442 -2.600 -2.254

Bonds of each atom but hydrogen, with their lengths:
N1: C2 1.349, H18 1.007, H19 1.004
C2: N1 1.349, O3 1.215, C4 1.535
O3: C2 1.215
C4: C2 1.535, C5 1.521, C10 1.529, H20 1.091
C5: C4 1.521, O6 1.208, N7 1.374
O6: C5 1.208
N7: C5 1.374, C8 1.390, H21 1.007
C8: N7 1.390, O9 1.197, C10 1.531
O9: C8 1.197
C10: C4 1.529, C8 1.531, O11 1.410, H22 1.091
O11: C10 1.410, C12 1.373
C12: O11 1.373, C13 1.389, C17 1.393
C13: C12 1.389, C14 1.396, H23 1.080
C14: C13 1.396, C15 1.386, H24 1.080
C15: C14 1.386, C16 1.395, H25 1.080
C16: C15 1.395, C17 1.385, H26 1.080
C17: C12 1.393, C16 1.385, H27 1.081

Double bonds: C2=O3, C5=O6, C8=O9
Aromatic bonds: C12:C13, C12:C17, C13:C14, C14:C15, C15:C16, C16:C17

SMILES: NC(=O)[C@@H]1C(=O)NC(=O)[C@H]1Oc1ccccc1